**Conformers (computed, isolated molecules, atoms numbered as in the SMILES, hydrogens last, machine-learned potential, ±0.1 kcal/mol)**

C#C[C@@H](CN)CCN:

| conformer | shape | relative energy (kcal/mol) |
| --- | --- | --- |
| 1 | C2-C3-C4-N5 -58°; C3-C4-N5-H13 57°; C2-C3-C6-C7 55°; C3-C6-C7-N8 57°; C6-C7-N8-H19 -78° | 0.00 |
| 2 | C2-C3-C4-N5 67°; C3-C4-N5-H13 179°; C2-C3-C6-C7 -179°; C3-C6-C7-N8 -55°; C6-C7-N8-H19 177° | 0.41 |
| 3 | C2-C3-C4-N5 -62°; C3-C4-N5-H13 -179°; C2-C3-C6-C7 61°; C3-C6-C7-N8 179°; C6-C7-N8-H19 -67° | 0.77 |
| 4 | C2-C3-C4-N5 60°; C3-C4-N5-H13 62°; C2-C3-C6-C7 63°; C3-C6-C7-N8 -178°; C6-C7-N8-H19 -67° | 0.89 |
| 5 | C2-C3-C4-N5 60°; C3-C4-N5-H13 62°; C2-C3-C6-C7 65°; C3-C6-C7-N8 -179°; C6-C7-N8-H19 62° | 0.98 |

C#CC(CN)CN:

| conformer | shape | relative energy (kcal/mol) |
| --- | --- | --- |
| 1 | C2-C3-C4-N5 176°; C3-C4-N5-H12 -82°; C2-C3-C6-N7 -68°; C3-C6-N7-H16 62° | 0.00 |
| 2 | C2-C3-C4-N5 59°; C3-C4-N5-H12 60°; C2-C3-C6-N7 -58°; C3-C6-N7-H16 -60° | 0.08 |
| 3 | C2-C3-C4-N5 63°; C3-C4-N5-H12 -64°; C2-C3-C6-N7 -58°; C3-C6-N7-H16 -60° | 0.12 |
| 4 | C2-C3-C4-N5 -53°; C3-C4-N5-H12 65°; C2-C3-C6-N7 60°; C3-C6-N7-H16 180° | 0.24 |
| 5 | C2-C3-C4-N5 58°; C3-C4-N5-H12 63°; C2-C3-C6-N7 62°; C3-C6-N7-H16 -179° | 0.64 |